Conformers (computed, gas phase, atoms numbered as in the SMILES, hydrogens last, from a machine-learned potential, ±0.004 eV):

O=C(O)[C@@H](CCl)OC(F)(F)F:

| conformer | shape | energy above the lowest (eV) |
| --- | --- | --- |
| 1 | O1-C2-O3-H12 1°; O1-C2-C4-C5 75°; C2-C4-C5-Cl6 -170°; C2-C4-O7-C8 92°; C4-O7-C8-F9 -174° | 0.000 |
| 2 | O1-C2-O3-H12 0°; O1-C2-C4-C5 57°; C2-C4-C5-Cl6 62°; C2-C4-O7-C8 101°; C4-O7-C8-F9 -55° | 0.003 |
| 3 | O1-C2-O3-H12 1°; O1-C2-C4-C5 -122°; C2-C4-C5-Cl6 56°; C2-C4-O7-C8 99°; C4-O7-C8-F9 -54° | 0.008 |
| 4 | O1-C2-O3-H12 -2°; O1-C2-C4-C5 20°; C2-C4-C5-Cl6 -168°; C2-C4-O7-C8 -73°; C4-O7-C8-F9 158° | 0.091 |

O=C(O)[C@@H](CCl)c1ccncc1:

| conformer | shape | energy above the lowest (eV) |
| --- | --- | --- |
| 1 | O1-C2-O3-H13 0°; O1-C2-C4-C5 -38°; C2-C4-C5-Cl6 -67°; C2-C4-C7-C8 129° | 0.000 |
| 2 | O1-C2-O3-H13 -2°; O1-C2-C4-C5 -26°; C2-C4-C5-Cl6 -175°; C2-C4-C7-C8 125° | 0.021 |
| 3 | O1-C2-O3-H13 -1°; O1-C2-C4-C5 136°; C2-C4-C5-Cl6 -60°; C2-C4-C7-C8 117° | 0.054 |
| 4 | O1-C2-O3-H13 1°; O1-C2-C4-C5 139°; C2-C4-C5-Cl6 -172°; C2-C4-C7-C8 114° | 0.080 |
| 5 | O1-C2-O3-H13 2°; O1-C2-C4-C5 -127°; C2-C4-C5-Cl6 59°; C2-C4-C7-C8 -45° | 0.092 |

O=C(O)C(CF)C(=O)O:

| conformer | shape | energy above the lowest (eV) |
| --- | --- | --- |
| 1 | O1-C2-O3-H10 179°; O1-C2-C4-C5 -55°; C2-C4-C5-F6 -72°; C2-C4-C7-O8 2°; C4-C7-O9-H14 -179°; hydrogen bond O3-H···O8 1.74 Å | 0.000 |
| 2 | O1-C2-O3-H10 -1°; O1-C2-C4-C5 8°; C2-C4-C5-F6 -175°; C2-C4-C7-O8 -69°; C4-C7-O9-H14 -180° | 0.009 |
| 3 | O1-C2-O3-H10 -1°; O1-C2-C4-C5 7°; C2-C4-C5-F6 180°; C2-C4-C7-O8 117°; C4-C7-O9-H14 -179° | 0.030 |
| 4 | O1-C2-O3-H10 -3°; O1-C2-C4-C5 -30°; C2-C4-C5-F6 -68°; C2-C4-C7-O8 0°; C4-C7-O9-H14 -180° | 0.038 |
| 5 | O1-C2-O3-H10 -173°; O1-C2-C4-C5 30°; C2-C4-C5-F6 -169°; C2-C4-C7-O8 22°; C4-C7-O9-H14 0°; hydrogen bond O3-H···O8 1.69 Å | 0.070 |

O=C(O)[C@@H](CF)CBr:

| conformer | shape | energy above the lowest (eV) |
| --- | --- | --- |
| 1 | O1-C2-O3-H9 -2°; O1-C2-C4-C5 3°; C2-C4-C5-F6 -175°; C2-C4-C7-Br8 -58° | 0.000 |
| 2 | O1-C2-O3-H9 1°; O1-C2-C4-C5 -126°; C2-C4-C5-F6 60°; C2-C4-C7-Br8 170° | 0.007 |
| 3 | O1-C2-O3-H9 1°; O1-C2-C4-C5 -172°; C2-C4-C5-F6 -176°; C2-C4-C7-Br8 -65° | 0.035 |
| 4 | O1-C2-O3-H9 -1°; O1-C2-C4-C5 53°; C2-C4-C5-F6 66°; C2-C4-C7-Br8 172° | 0.042 |
| 5 | O1-C2-O3-H9 1°; O1-C2-C4-C5 -108°; C2-C4-C5-F6 63°; C2-C4-C7-Br8 73° | 0.067 |

O=C(O)[C@@H](CF)Cc1ccccc1:

| conformer | shape | energy above the lowest (eV) |
| --- | --- | --- |
| 1 | O1-C2-O3-H14 0°; O1-C2-C4-C5 -3°; C2-C4-C5-F6 -177°; C2-C4-C7-C8 -62°; C4-C7-C8-C9 -91° | 0.000 |
| 2 | O1-C2-O3-H14 1°; O1-C2-C4-C5 -126°; C2-C4-C5-F6 64°; C2-C4-C7-C8 174°; C4-C7-C8-C9 100° | 0.008 |
| 3 | O1-C2-O3-H14 -1°; O1-C2-C4-C5 -74°; C2-C4-C5-F6 -176°; C2-C4-C7-C8 65°; C4-C7-C8-C9 81° | 0.022 |
| 4 | O1-C2-O3-H14 -1°; O1-C2-C4-C5 53°; C2-C4-C5-F6 69°; C2-C4-C7-C8 175°; C4-C7-C8-C9 99° | 0.041 |
| 5 | O1-C2-O3-H14 1°; O1-C2-C4-C5 -108°; C2-C4-C5-F6 64°; C2-C4-C7-C8 74°; C4-C7-C8-C9 -94° | 0.046 |

O=C(O)[C@@H](CO)B(O)O:

| conformer | shape | energy above the lowest (eV) |
| --- | --- | --- |
| 1 | O1-C2-O3-H10 0°; O1-C2-C4-C5 -175°; C2-C4-C5-O6 -167°; C4-C5-O6-H14 -63°; C2-C4-B7-O8 -151°; hydrogen bond O6-H···O8 2.06 Å; hydrogen bond O9-H···O1 1.94 Å | 0.000 |
| 2 | O1-C2-O3-H10 1°; O1-C2-C4-C5 -74°; C2-C4-C5-O6 -56°; C4-C5-O6-H14 -62°; C2-C4-B7-O8 157°; hydrogen bond O9-H···O1 1.96 Å | 0.055 |
| 3 | O1-C2-O3-H10 -1°; O1-C2-C4-C5 -11°; C2-C4-C5-O6 -57°; C4-C5-O6-H14 68°; C2-C4-B7-O8 163°; hydrogen bond O6-H···O1 2.20 Å | 0.224 |
| 4 | O1-C2-O3-H10 -1°; O1-C2-C4-C5 133°; C2-C4-C5-O6 -60°; C4-C5-O6-H14 173°; C2-C4-B7-O8 -160° | 0.360 |